Computed proton affinities of CN(CC(CCCO)n1ncnn1)c1cc[nH]c1 (gas phase, 298.15 K, from a machine-learned potential, ±3 kJ/mol):

ion formed,atom,proton affinity (kJ/mol)
C[NH+](CC(CCCO)n1ncnn1)c1cc[nH]c1,N,980.0
CN(CC(CCCO)n1nc[nH+]n1)c1cc[nH]c1,N,922.4